# Conformers, computed (isolated molecules, atoms numbered as in the SMILES, hydrogens last, ±0.4 kJ/mol)

## OCCc1ccc([SiH3])[nH]1

{"conformer": "1", "shape": "H10-O1-C2-C3 -177°; O1-C2-C3-C4 67°; C2-C3-C4-C5 128°; hydrogen bond N9-H···O1 2.22 Å", "relative_energy_kj_per_mol": 0.0}
{"conformer": "2", "shape": "H10-O1-C2-C3 51°; O1-C2-C3-C4 -61°; C2-C3-C4-C5 92°", "relative_energy_kj_per_mol": 2.5}
{"conformer": "3", "shape": "H10-O1-C2-C3 60°; O1-C2-C3-C4 -59°; C2-C3-C4-C5 -47°", "relative_energy_kj_per_mol": 4.4}
{"conformer": "4", "shape": "H10-O1-C2-C3 -66°; O1-C2-C3-C4 -177°; C2-C3-C4-C5 -91°", "relative_energy_kj_per_mol": 9.8}
{"conformer": "5", "shape": "H10-O1-C2-C3 65°; O1-C2-C3-C4 177°; C2-C3-C4-C5 -98°", "relative_energy_kj_per_mol": 12.3}

## OCc1ccc(-c2ccc(F)cc2)[nH]1

{"conformer": "1", "shape": "H15-O1-C2-C3 -58°; O1-C2-C3-C4 129°; C5-C6-C7-C8 -152°", "relative_energy_kj_per_mol": 0.0}
{"conformer": "2", "shape": "H15-O1-C2-C3 171°; O1-C2-C3-C4 146°; C5-C6-C7-C8 -157°", "relative_energy_kj_per_mol": 5.1}
{"conformer": "3", "shape": "H15-O1-C2-C3 -175°; O1-C2-C3-C4 -176°; C5-C6-C7-C8 -24°", "relative_energy_kj_per_mol": 6.6}
{"conformer": "4", "shape": "H15-O1-C2-C3 36°; O1-C2-C3-C4 78°; C5-C6-C7-C8 -154°", "relative_energy_kj_per_mol": 9.1}
{"conformer": "5", "shape": "H15-O1-C2-C3 164°; O1-C2-C3-C4 -39°; C5-C6-C7-C8 -30°", "relative_energy_kj_per_mol": 16.9}